# Calculated effects of one substituent (gas phase, 298.15 K, ±0.5 kcal/mol)

## Bond dissociation enthalpy

substituent: molecule | product | bond dissociation enthalpy (kcal/mol)
- fluoro: CC(=O)OCNC(=O)CF | CC(=O)OC[NH] + O=[C]CF | 101.7
- propynyl: CC#CCC(=O)NCOC(C)=O | CC#CC[C]=O + CC(=O)OC[NH] | 101.6
- benzyl: CC(=O)OCNC(=O)CCc1ccccc1 | CC(=O)OC[NH] + O=[C]CCc1ccccc1 | 100.9
- formyl: CC(=O)OCNC(=O)CC=O | CC(=O)OC[NH] + O=[C]CC=O | 99.9
- carboxy: CC(=O)OCNC(=O)CC(=O)O | CC(=O)OC[NH] + O=[C]CC(=O)O | 101.4
- carbamoyl: CC(=O)OCNC(=O)CC(N)=O | CC(=O)OC[NH] + NC(=O)C[C]=O | 101.3
- acetoxy: CC(=O)OCNC(=O)COC(C)=O | CC(=O)OC[NH] + CC(=O)OC[C]=O | 100.0
- 4-fluorophenyl: CC(=O)OCNC(=O)Cc1ccc(F)cc1 | CC(=O)OC[NH] + O=[C]Cc1ccc(F)cc1 | 100.1

- methoxycarbonyl: CCCOCC(=O)OC | [CH2]CC + COC(=O)C[O] | 87.9
- chloro: CCCOCCl | [CH2]CC + [O]CCl | 86.6
- H: CCCOC | [CH2]CC + C[O] | 85.9
- tert-butyl: CCCOCC(C)(C)C | [CH2]CC + CC(C)(C)C[O] | 85.6
- phenyl: CCCOCc1ccccc1 | [CH2]CC + [O]Cc1ccccc1 | 86.4
- hydroxymethyl: CCCOCCO | [CH2]CC + [O]CCO | 86.8
- nitro: CCCOC[N+](=O)[O-] | [CH2]CC + [O]C[N+](=O)[O-] | 88.4
- amino: CCCOCN | [CH2]CC + NC[O] | 85.5

## Deprotonation enthalpy

substituent: molecule | product | deprotonation enthalpy (kcal/mol)
- carbamoyl: CCc1cccc(NCC(N)=O)c1 | CCc1cccc([N-]CC(N)=O)c1 | 352.6
- benzyl: CCc1cccc(NCCc2ccccc2)c1 | CCc1cccc([N-]CCc2ccccc2)c1 | 361.7
- cyano: CCc1cccc(NCC#N)c1 | CCc1cccc([N-]CC#N)c1 | 350.9
- methylthio: CCc1cccc(NCSC)c1 | CCc1cccc([N-]CSC)c1 | 356.3
- methyl: CCNc1cccc(CC)c1 | CC[N-]c1cccc(CC)c1 | 364.0
- ethyl: CCCNc1cccc(CC)c1 | CCC[N-]c1cccc(CC)c1 | 363.1
- amino: CCc1cccc(NCN)c1 | CCc1cccc([N-]CN)c1 | 361.7
- cyclopropyl: CCc1cccc(NCC2CC2)c1 | CCc1cccc([N-]CC2CC2)c1 | 362.4